Tautomeric equilibria, computed (isolated molecules, 298.15 K, machine-learned potential, ±0.6 kcal/mol)

tautomer A: tautomer B; ΔH (A to B) (kcal/mol); ΔG (A to B) (kcal/mol); B at equilibrium (%)
- COc1ccc(CCCC(=N)O)cc1: COc1ccc(CCCC(N)=O)cc1; -12.6; -13.2; >99
- COc1ccc(CCC=C(N)O)cc1: COc1ccc(CCCC(N)=O)cc1; -22.3; -23.2; >99
- C#CC=C(O)OCN(C)C: C#CCC(=O)OCN(C)C; -17.4; -17.7; >99
- OC(O)=CCc1cccc(C2CC2)c1: O=C(O)CCc1cccc(C2CC2)c1; -24.7; -24.9; >99